Calculated conformers (gas phase, atoms numbered as in the SMILES, hydrogens last, ±0.1 kcal/mol)

**O=N[C@H](C[C@@H]1CO1)c1ccc(F)cc1**

| conformer | shape | energy above the lowest (kcal/mol) |
| --- | --- | --- |
| 1 | O1-N2-C3-C4 -122°; N2-C3-C4-C5 69°; C3-C4-C5-C6 141°; N2-C3-C8-C9 -118° | 0.00 |
| 2 | O1-N2-C3-C4 -114°; N2-C3-C4-C5 -179°; C3-C4-C5-C6 -92°; N2-C3-C8-C9 -121° | 0.26 |
| 3 | O1-N2-C3-C4 23°; N2-C3-C4-C5 68°; C3-C4-C5-C6 -102°; N2-C3-C8-C9 -116° | 1.01 |
| 4 | O1-N2-C3-C4 12°; N2-C3-C4-C5 173°; C3-C4-C5-C6 151°; N2-C3-C8-C9 63° | 1.13 |
| 5 | O1-N2-C3-C4 -100°; N2-C3-C4-C5 -63°; C3-C4-C5-C6 -93°; N2-C3-C8-C9 -145° | 1.19 |

**O=N[C@H](C[C@H]1CO1)c1ccc([N+](=O)[O-])cc1**

| conformer | shape | energy above the lowest (kcal/mol) |
| --- | --- | --- |
| 1 | O1-N2-C3-C4 -105°; N2-C3-C4-C5 -178°; C3-C4-C5-C6 -136°; N2-C3-C8-C9 -133°; C10-C11-N12-O13 -179° | 0.00 |
| 2 | O1-N2-C3-C4 -106°; N2-C3-C4-C5 178°; C3-C4-C5-C6 94°; N2-C3-C8-C9 -128°; C10-C11-N12-O13 1° | 0.81 |
| 3 | O1-N2-C3-C4 18°; N2-C3-C4-C5 79°; C3-C4-C5-C6 -20°; N2-C3-C8-C9 -119°; C10-C11-N12-O13 0° | 1.33 |
| 4 | O1-N2-C3-C4 -122°; N2-C3-C4-C5 88°; C3-C4-C5-C6 -19°; N2-C3-C8-C9 56°; C10-C11-N12-O13 179° | 1.36 |
| 5 | O1-N2-C3-C4 -114°; N2-C3-C4-C5 68°; C3-C4-C5-C6 -148°; N2-C3-C8-C9 54°; C10-C11-N12-O13 1° | 1.51 |

**O=N[C@H](C[C@@H]1CO1)c1ccc([N+](=O)[O-])cc1**

| conformer | shape | energy above the lowest (kcal/mol) |
| --- | --- | --- |
| 1 | O1-N2-C3-C4 -118°; N2-C3-C4-C5 70°; C3-C4-C5-C6 141°; N2-C3-C8-C9 -124°; C10-C11-N12-O13 -179° | 0.00 |
| 2 | O1-N2-C3-C4 13°; N2-C3-C4-C5 69°; C3-C4-C5-C6 134°; N2-C3-C8-C9 -120°; C10-C11-N12-O13 -180° | 0.25 |
| 3 | O1-N2-C3-C4 -118°; N2-C3-C4-C5 67°; C3-C4-C5-C6 -93°; N2-C3-C8-C9 -121°; C10-C11-N12-O13 -180° | 0.32 |
| 4 | O1-N2-C3-C4 -111°; N2-C3-C4-C5 -179°; C3-C4-C5-C6 -92°; N2-C3-C8-C9 -124°; C10-C11-N12-O13 1° | 0.47 |
| 5 | O1-N2-C3-C4 -108°; N2-C3-C4-C5 178°; C3-C4-C5-C6 150°; N2-C3-C8-C9 -128°; C10-C11-N12-O13 1° | 0.48 |